Heats of reaction (computed, isolated molecules, 298.15 K, ±0.6 kcal/mol)

reaction: reaction enthalpy (kcal/mol)
O=C(CO)OC[N+](=O)[O-] -> O=CC(=O)OC[N+](=O)[O-] + hydrogen ([H][H]): 26.9
O=C(CO)OC[N+](=O)[O-] + methane (C) -> CC(=O)OC[N+](=O)[O-] + methanol (CO): 3.8
O=C(CO)OC[N+](=O)[O-] + chlorine (ClCl) -> O=C(OC[N+](=O)[O-])C(O)Cl + hydrogen chloride (Cl): -28.9
O=C(CO)OC[N+](=O)[O-] + chlorine (ClCl) -> O=C(CO)OC(Cl)[N+](=O)[O-] + hydrogen chloride (Cl): -22.4
NC(CO)C(=O)OCS + water (O) -> NC(CO)C(=O)O + OCS: 3.0
NC(CO)C(=O)OCS + chlorine (ClCl) -> NC(C(=O)OCS)C(O)Cl + hydrogen chloride (Cl): -33.1
NC(CO)C(=O)OCS -> C=C(N)C(=O)OCS + water (O): 3.9
NC(CO)C(=O)OCS + methane (C) -> CC(N)CO + O=COCS: 8.9
CC(C)C1NCCCN1 + chlorine (ClCl) -> CC(CCl)C1NCCCN1 + hydrogen chloride (Cl): -29.8
CC(C)C1NCCCN1 + methane (C) -> CC1NCCCN1 + propane (CCC): 2.9
CC(C)C1NCCCN1 + chlorine (ClCl) -> CC(C)C1NCCC(Cl)N1 + hydrogen chloride (Cl): -33.2